Calculated isomers (gas phase, 298.15 K)

C9H15N (±0.009 eV)

| isomer | relative enthalpy (eV) |
| --- | --- |
| C=C[C@@H]1CCC[C@@H](C=C)N1 | 0.102 |
| C=C[C@@H]1CCC[C@H](C=C)N1 | 0.000 |

C2H3N3O (±0.013 eV)

| isomer | relative enthalpy (eV) |
| --- | --- |
| Cc1nnno1 | 1.637 |
| Nc1ncno1 | 0.616 |
| Oc1nc[nH]n1 | 0.000 |
| Oc1cnn[nH]1 | 1.036 |

C6H2F3N3O4 (±0.03 eV)

| isomer | relative enthalpy (eV) |
| --- | --- |
| O=[N+]([O-])c1ccc(C(F)(F)F)nc1[N+](=O)[O-] | 5.148 |
| O=[N+]([O-])CC#Cc1nc(OC(F)(F)F)no1 | 5.117 |
| O=C(O)c1ncnnc1C(=O)OC(F)(F)F | 0.000 |

C4H8N4O2S (±0.02 eV)

| isomer | relative enthalpy (eV) |
| --- | --- |
| NCc1[nH]ncc1S(N)(=O)=O | 0.000 |
| CNCS(=O)(=O)c1cnn[nH]1 | 1.345 |
| CN(CNO)c1nnoc1S | 3.243 |

C7H12O2S (±0.009 eV)

| isomer | relative enthalpy (eV) |
| --- | --- |
| CC(C)[C@@H]1C[C@@H](S)OC1=O | 0.000 |
| CC(C)[C@@H]1C[C@H](S)OC1=O | 0.025 |

C7H14N2O2 (±0.02 eV)

| isomer | relative enthalpy (eV) |
| --- | --- |
| CC(=O)NN1CC[C@@H](CO)C1 | 2.042 |
| CC(=O)NCCCCC(N)=O | 0.000 |
| CC(=O)N[C@@H]1CN(C)CCO1 | 1.418 |
| COC(=O)C/N=C/CN(C)C | 2.328 |
| CC(=O)NCO/C=C/N(C)C | 2.246 |